# Conformers of CC#CC=C=CCOC(F)(F)F, computed (gas phase, atoms numbered as in the SMILES, hydrogens last, ±0.4 kJ/mol)

| conformer | shape | relative energy (kJ/mol) |
| --- | --- | --- |
| 1 | C5-C6-C7-O8 -123°; C6-C7-O8-C9 -171°; C7-O8-C9-F10 63° | 0.00 |
| 2 | C5-C6-C7-O8 -119°; C6-C7-O8-C9 -171°; C7-O8-C9-F10 -177° | 0.05 |
| 3 | C5-C6-C7-O8 -119°; C6-C7-O8-C9 -171°; C7-O8-C9-F10 -177° | 0.59 |
| 4 | C5-C6-C7-O8 -124°; C6-C7-O8-C9 93°; C7-O8-C9-F10 -177° | 1.83 |
| 5 | C5-C6-C7-O8 124°; C6-C7-O8-C9 -95°; C7-O8-C9-F10 57° | 1.87 |